**Proton affinities of OC(Nc1ccccc1)c1ccccc1, computed (gas phase, 298.15 K, from a machine-learned potential, ±0.6 kcal/mol)**

ion formed: atom | proton affinity (kcal/mol)
OC([NH2+]c1ccccc1)c1ccccc1: N | 222.3